# Bond strengths of CN(C)CC=CCC(C)(C)C, computed (isolated molecules, 298.15 K, machine-learned potential, ±0.02 eV)

| bond | radicals formed | bond dissociation enthalpy (eV) |
| --- | --- | --- |
| C-N | C[N]C + [CH2]C=CCC(C)(C)C | 2.828 |
| C-C | [CH2]C=CCN(C)C + tert-butyl radical (C[C](C)C) | 3.145 |
| C-N | methyl radical ([CH3]) + C[N]CC=CCC(C)(C)C | 3.449 |
| C-H | CN(C)[CH]C=CCC(C)(C)C + hydrogen atom ([H]) | 3.465 |
| C-H | CN(C)CC=C[CH]C(C)(C)C + hydrogen atom ([H]) | 3.777 |
| C-C | C[C](C)CC=CCN(C)C + methyl radical ([CH3]) | 3.798 |
| C-H | [CH2]N(C)CC=CCC(C)(C)C + hydrogen atom ([H]) | 4.012 |
| C-C | [CH2]N(C)C + [CH]=CCC(C)(C)C | 4.050 |
| C-C | [CH]=CCN(C)C + [CH2]C(C)(C)C | 4.420 |
| C-H | [CH2]C(C)(C)CC=CCN(C)C + hydrogen atom ([H]) | 4.445 |
| C-H | CN(C)CC=[C]CC(C)(C)C + hydrogen atom ([H]) | 4.671 |
| C-H | CN(C)C[C]=CCC(C)(C)C + hydrogen atom ([H]) | 4.741 |